# Acidities (calculated, isolated molecules, 298.15 K, ±1.8 kJ/mol)

## CC(N)CCCN

ion formed	atom	deprotonation enthalpy (kJ/mol)
CC(N)CCC[NH-]	N	1629
CC([NH-])CCCN	N	1637

## C1CC2NCC2O1

ion formed	atom	deprotonation enthalpy (kJ/mol)
C1CC2[N-]CC2O1	N	1624

## O=C1CC(C2CC2)CN1

ion formed	atom	deprotonation enthalpy (kJ/mol)
O=C1CC(C2CC2)C[N-]1	N	1513
O=C1[CH-]C(C2CC2)CN1	C	1564

## O=C1NCC1C1CCC1

ion formed	atom	deprotonation enthalpy (kJ/mol)
O=C1[N-]CC1C1CCC1	N	1496
O=C1NC[C-]1C1CCC1	C	1569

## CN=CNC(C)=O

ion formed	atom	deprotonation enthalpy (kJ/mol)
CN=C[N-]C(C)=O	N	1458
[CH2-]C(=O)NC=NC	C	1525

## N#CCCC(=O)C=CS

ion formed	atom	deprotonation enthalpy (kJ/mol)
N#CCCC(=O)C=C[S-]	S	1353
N#C[CH-]CC(=O)C=CS	C	1503

## CC(C=O)CCF

ion formed	atom	deprotonation enthalpy (kJ/mol)
C[C-](C=O)CCF	C	1500